Effects of one substituent (calculated, isolated molecules, 298.15 K, machine-learned potential, ±0.5 kcal/mol):

Bond dissociation enthalpy:

substituent      molecule                            product                                      bond dissociation enthalpy (kcal/mol)
carboxy          CC(=O)NCOC(=O)c1cccc(C(=O)O)c1      CC(=O)N[CH]OC(=O)c1cccc(C(=O)O)c1 + [H]      98.2
cyclopropyl      CC(=O)NCOC(=O)c1cccc(C2CC2)c1       CC(=O)N[CH]OC(=O)c1cccc(C2CC2)c1 + [H]       99.1
trifluoromethyl  CC(=O)NCOC(=O)c1cccc(C(F)(F)F)c1    CC(=O)N[CH]OC(=O)c1cccc(C(F)(F)F)c1 + [H]    98.3
methylsulfonyl   CC(=O)NCOC(=O)c1cccc(S(C)(=O)=O)c1  CC(=O)N[CH]OC(=O)c1cccc(S(C)(=O)=O)c1 + [H]  99.0
methyl           CC(=O)NCOC(=O)c1cccc(C)c1           CC(=O)N[CH]OC(=O)c1cccc(C)c1 + [H]           99.4
amino            CC(=O)NCOC(=O)c1cccc(N)c1           CC(=O)N[CH]OC(=O)c1cccc(N)c1 + [H]           97.9
carbamoyl        CC(=O)NCOC(=O)c1cccc(C(N)=O)c1      CC(=O)N[CH]OC(=O)c1cccc(C(N)=O)c1 + [H]      98.3
vinyl            C=Cc1cccc(C(=O)OCNC(C)=O)c1         C=Cc1cccc(C(=O)O[CH]NC(C)=O)c1 + [H]         99.4
ethynyl          C#Cc1cccc(C(=O)OCNC(C)=O)c1         C#Cc1cccc(C(=O)O[CH]NC(C)=O)c1 + [H]         99.6
mercapto         CC(=O)NCOC(=O)c1cccc(S)c1           CC(=O)N[CH]OC(=O)c1cccc(S)c1 + [H]           98.3
cyano            CC(=O)NCOC(=O)c1cccc(C#N)c1         CC(=O)N[CH]OC(=O)c1cccc(C#N)c1 + [H]         98.5
chloro           CC(=O)NCOC(=O)c1cccc(Cl)c1          CC(=O)N[CH]OC(=O)c1cccc(Cl)c1 + [H]          99.6

substituent      molecule            product                     bond dissociation enthalpy (kcal/mol)
methoxycarbonyl  C=CCC(N)CC(=O)OC    [CH2]C=C + COC(=O)C[CH]N    68.6
chloro           C=CCC(N)CCl         [CH2]C=C + N[CH]CCl         66.6
mercapto         C=CCC(N)CS          [CH2]C=C + N[CH]CS          67.9
tert-butyl       C=CCC(N)CC(C)(C)C   [CH2]C=C + CC(C)(C)C[CH]N   66.9
hydroxymethyl    C=CCC(N)CCO         [CH2]C=C + N[CH]CCO         69.9
vinyl            C=CCC(N)CC=C        [CH2]C=C + C=CC[CH]N        68.2
aminomethyl      C=CCC(N)CCN         [CH2]C=C + N[CH]CCN         68.7
isopropyl        C=CCC(N)CC(C)C      [CH2]C=C + CC(C)C[CH]N      67.5
benzyl           C=CCC(N)CCc1ccccc1  [CH2]C=C + N[CH]CCc1ccccc1  68.9
methoxy          C=CCC(N)COC         [CH2]C=C + COC[CH]N         68.4
cyano            C=CCC(N)CC#N        [CH2]C=C + N#CC[CH]N        69.6
ethyl            C=CCC(N)CCC         [CH2]C=C + CCC[CH]N         69.2

Deprotonation enthalpy:

substituent      molecule                 product                     deprotonation enthalpy (kcal/mol)
methylsulfonyl   CS(=O)(=O)C1CN(F)CCO1    CS(=O)(=O)[C-]1CN(F)CCO1    362.8
nitro            O=[N+]([O-])C1CN(F)CCO1  O=[N+]([O-])[C-]1CN(F)CCO1  351.3
carboxy          O=C(O)C1CN(F)CCO1        O=C(O)[C-]1CN(F)CCO1        360.0
carbamoyl        NC(=O)C1CN(F)CCO1        NC(=O)[C-]1CN(F)CCO1        366.8
acetyl           CC(=O)C1CN(F)CCO1        CC(=O)[C-]1CN(F)CCO1        358.6
formyl           O=CC1CN(F)CCO1           O=C[C-]1CN(F)CCO1           355.0
methoxycarbonyl  COC(=O)C1CN(F)CCO1       COC(=O)[C-]1CN(F)CCO1       361.8
cyano            N#CC1CN(F)CCO1           N#C[C-]1CN(F)CCO1           361.3